# Enthalpies of isomers, calculated (isolated molecules, 298.15 K)

## C9H12O4 (±0.01 eV)

| isomer | enthalpy above the lowest of these (eV) |
| --- | --- |
| CO[C@@](O)(C[C@@H]1CO1)c1ccco1 | 0.032 |
| CO[C@@](O)(C[C@H]1CO1)c1ccco1 | 0.000 |

## C11H15N3OS3 (±0.03 eV)

| isomer | enthalpy above the lowest of these (eV) |
| --- | --- |
| CC(=O)NCN([C@@H]1CCSS1)[C@@H]1Cc2cnsc21 | 2.129 |
| C[C@@]1(NC(=O)Nc2ccns2)SC[C@H]2CCS[C@H]21 | 0.000 |

## C7H11BrO2 (±0.009 eV)

| isomer | enthalpy above the lowest of these (eV) |
| --- | --- |
| CO[C@@H]1C[C@H](Br)CCC1=O | 0.044 |
| CO[C@@H]1C[C@@H](Br)CCC1=O | 0.000 |

## C15H26N4O (±0.04 eV)

| isomer | enthalpy above the lowest of these (eV) |
| --- | --- |
| CN[C@@H](COC1CCCCCC1)N(C)c1ccnnc1 | 2.298 |
| CCc1nn[nH]c1C[C@@]12OC[C@@H](CC)[C@@H]1C[C@H]2N(C)C | 1.998 |
| CN(C)[C@@H]1C[C@@H](NCc2ccoc2)[C@H]2CCNC[C@@H]2N1 | 1.792 |
| CC(=O)[C@@H]1CCCC[C@@H](C[C@H](N(C)C)n2cncn2)C1 | 0.836 |
| CCc1c(C(C)(CCN)CCN)ccnc1NC(C)=O | 0.000 |

## C13H24N2O2 (±0.03 eV)

| isomer | enthalpy above the lowest of these (eV) |
| --- | --- |
| CC(C)[C@@H](C)[C@@]12C[C@@H](NO)C[C@@H]1C[C@@H](C=O)N2 | 3.269 |
| C[C@@]12C[C@@H](CO)NC[C@@H]1CC[C@H]1OC[C@@H]1CN2 | 3.237 |
| C1C[C@@H]2CN[C@@H](O[C@H]3CCOC3)C[C@H]2CCN1 | 2.588 |
| C1C[C@H]2[C@H](C1)NCO[C@@H]2CNC1CCOCC1 | 2.370 |
| C=C[C@@H]1C[C@](C(=O)O)([C@H](CN)C(C)C)CCN1 | 1.639 |
| CC(=O)N[C@@H](O[C@H]1CCNC1)C1CCCCC1 | 1.246 |
| CC(=O)N[C@@H]1CO[C@H](CNC2CCCCC2)C1 | 1.238 |
| CC(=O)N[C@@H]1CC[C@H](C(C)C)[C@@H](NC(C)=O)C1 | 0.000 |

## C13H22O2 (±0.011 eV)

| isomer | enthalpy above the lowest of these (eV) |
| --- | --- |
| C=C[C@H](C[C@H](C=C)C(C)(C)C)OC(C)=O | 0.071 |
| C=C[C@@H](C[C@H](C=C)C(C)(C)C)OC(C)=O | 0.000 |

## C12H18ClF2NO4S (±0.013 eV)

| isomer | enthalpy above the lowest of these (eV) |
| --- | --- |
| CO[C@@]1(O[C@@]23CCCC[C@@H]2O3)S[C@@H](Cl)N[C@@H](C(F)F)[C@@H]1O | 0.192 |
| CO[C@@]1(O[C@@]23CCCC[C@@H]2O3)S[C@@H](Cl)N[C@@H](C(F)F)[C@H]1O | 0.060 |
| CO[C@@]1(O[C@@]23CCCC[C@@H]2O3)S[C@H](Cl)N[C@@H](C(F)F)[C@H]1O | 0.000 |

## C13H18N2O4 (±0.013 eV)

| isomer | enthalpy above the lowest of these (eV) |
| --- | --- |
| C=C([C@@H]1C[C@@H](C(=O)O)[C@@H]1Oc1cnno1)C(C)(C)C | 0.120 |
| C=C([C@@H]1C[C@H](C(=O)O)[C@@H]1Oc1cnno1)C(C)(C)C | 0.117 |
| C=C([C@@H]1C[C@@H](C(=O)O)[C@H]1Oc1cnno1)C(C)(C)C | 0.056 |
| C=C([C@@H]1C[C@H](C(=O)O)[C@H]1Oc1cnno1)C(C)(C)C | 0.000 |